Dissociation curves (calculated, isolated molecules, molecules kept rigid in the shapes that they have in contact, zero with the same shapes far apart, machine-learned potential, ±0.4 kJ/mol):

OC1=CCC1 and CC(N)=O, H···O:

distance (Å): energy (kJ/mol)
1.35: -15.4
1.55: -43.7
1.75: -49.9
1.95: -46.7
2.15: -40.3
2.45: -30.1
2.75: -21.6
3.25: -12.4
3.75: -7.3
4.75: -2.9
5.75: -1.4
7.75: -0.5

C#CC[C@@H](C)N and Nc1ccccc1, N···H:

1.74: -13.6
1.94: -24.6
2.14: -27.0
2.34: -25.6
2.54: -22.6
2.84: -17.6
3.14: -13.2
3.64: -7.9
4.14: -4.8
5.14: -1.9
6.14: -0.9
8.14: -0.3

C[C@@H](S)CO and CC#N, H···N:

1.63: -14.6
1.83: -29.7
2.03: -33.1
2.23: -31.3
2.43: -27.5
2.73: -21.5
3.03: -16.4
3.53: -10.5
4.03: -7.0
5.03: -3.4
6.03: -1.8
8.03: -0.8

CC(C)=O and [SiH4], O···Si:

2.71: -4.6
2.91: -9.1
3.11: -10.1
3.31: -9.5
3.51: -8.3
3.81: -6.2
4.11: -4.5
4.61: -2.6
5.11: -1.5
6.11: -0.6
7.11: -0.3
9.11: -0.1